**Calculated reaction energies (gas phase, 298.15 K, ±3 kJ/mol)**

reaction: type; reaction enthalpy (kJ/mol); ΔG (kJ/mol); log10 K
- O=C(O)c1cccc(C(=O)NCS)c1 + nitric acid (O[N+](=O)[O-]) -> O=C(O)c1cccc(C(=O)NCS)c1[N+](=O)[O-] + water (O): nitration of the aromatic ring with nitric acid; -77.0; -71.0; 12.4
- C=CCN=CC=CC(C)C + chlorine (ClCl) -> C=CCN=CC=CC(C)(C)Cl + hydrogen chloride (Cl): chlorination of a saturated carbon; -134.4; -131.2; 23.0
- O=CCSC(=O)CO + methanol (CO) -> COC(O)CSC(=O)CO: addition of methanol to the carbonyl group; -54.8; -0.1; 0.0